## Calculated bond dissociation enthalpy by substituent (gas phase, 298.15 K, machine-learned potential, ±2 kJ/mol)

substituent	molecule	product	bond dissociation enthalpy (kJ/mol)
cyclopropyl	COC(=O)c1c[nH]c2cc(C3CC3)ccc12	COC(=O)c1[c][nH]c2cc(C3CC3)ccc12 + [H]	502.6
isopropyl	COC(=O)c1c[nH]c2cc(C(C)C)ccc12	COC(=O)c1[c][nH]c2cc(C(C)C)ccc12 + [H]	502.7
vinyl	C=Cc1ccc2c(C(=O)OC)c[nH]c2c1	C=Cc1ccc2c(C(=O)OC)[c][nH]c2c1 + [H]	502.9
carboxy	COC(=O)c1c[nH]c2cc(C(=O)O)ccc12	COC(=O)c1[c][nH]c2cc(C(=O)O)ccc12 + [H]	503.3
cyano	COC(=O)c1c[nH]c2cc(C#N)ccc12	COC(=O)c1[c][nH]c2cc(C#N)ccc12 + [H]	504.4

substituent	molecule	product	bond dissociation enthalpy (kJ/mol)
amino	NCC(N)CN	NC[C](N)CN + [H]	371.8
cyano	N#CC(CN)CN	N#C[C](CN)CN + [H]	384.4
cyclopropyl	NCC(CN)C1CC1	NC[C](CN)C1CC1 + [H]	406.5
aminomethyl	NCC(CN)CN	NC[C](CN)CN + [H]	410.4
H	NCCCN	NC[CH]CN + [H]	417.6

substituent	molecule	product	bond dissociation enthalpy (kJ/mol)
isopropyl	CC(C)CC(=O)c1cccc(C(C)C)c1	[CH2]C(C)C + CC(C)c1cccc([C]=O)c1	353.2
vinyl	C=Cc1cccc(C(=O)CC(C)C)c1	C=Cc1cccc([C]=O)c1 + [CH2]C(C)C	353.8
hydroxymethyl	CC(C)CC(=O)c1cccc(CO)c1	[CH2]C(C)C + O=[C]c1cccc(CO)c1	353.9
mercapto	CC(C)CC(=O)c1cccc(S)c1	[CH2]C(C)C + O=[C]c1cccc(S)c1	354.8
bromo	CC(C)CC(=O)c1cccc(Br)c1	[CH2]C(C)C + O=[C]c1cccc(Br)c1	355.8